Reaction enthalpies from bond strengths, calculated (isolated molecules, 298.15 K, bond dissociation enthalpies in kJ/mol, ±2 kJ/mol)

COc1cnc(-c2ccccc2)nc1 + hydrogen peroxide, OO -> phenol, Oc1ccccc1 + COc1cnc(O)nc1
Broken: C-C in COc1cnc(-c2ccccc2)nc1 495, O-O in hydrogen peroxide, OO 210
Formed: C-O in phenol, Oc1ccccc1 466, C-O in COc1cnc(O)nc1 490
ΔH = 705 - 956 = -251 kJ/mol

FC(F)c1ccno1 + chloromethane, CCl -> methane, C + FC(F)(Cl)c1ccno1
Broken: H-C in FC(F)c1ccno1 427, C-Cl in chloromethane, CCl 350
Formed: H-C in methane, C 438, C-Cl in FC(F)(Cl)c1ccno1 355
ΔH = 777 - 793 = -16 kJ/mol